Computed geometry (isolated molecules, Å, at the energy minimum)

12
C4H6N2
C -1.0606 -0.1759 1.2722
C -0.9680 0.6757 0.1976
H -1.5796 1.4946 -0.1330
H 0.2695 -1.8710 1.8816
H 1.6623 -1.1581 -0.3420
H -1.8286 -0.1556 2.0247
N 0.5303 0.9897 -1.6817
N 0.1419 0.3243 -0.5153
C 0.0380 -1.0734 1.1978
H 0.5711 0.3194 -2.4383
H 1.4577 1.3703 -1.5446
C 0.7661 -0.7399 0.0809

Structure: Nn1cccc1

20
C7H10O3
O 0.4885 1.7075 -2.2913
H 0.7930 -2.6860 1.7662
C 0.0224 -0.2595 -0.3222
C 0.4017 -1.6758 1.6709
C -0.6523 1.5080 -1.9631
H 0.0307 1.0550 1.3848
C -1.1226 0.4318 -1.0268
H -1.6980 -0.2921 -1.6078
C -0.4181 -1.5283 0.3988
H -1.8211 0.8732 -0.3142
O -1.2921 -2.2724 0.0268
O -1.6795 2.2482 -2.4265
C 0.7579 0.5272 0.7606
H -1.2951 2.8955 -3.0306
H 0.7572 -0.5786 -1.0700
H 1.4465 1.2606 0.3494
H -0.2804 -1.5084 2.5081
H 2.3292 -0.9238 1.0444
C 1.4508 -0.5665 1.5839
H 1.7812 -0.2157 2.5586

Structure: O=C(O)C[C@H]1CCCC1=O

17
C6H8O3
H -2.4269 -0.0730 0.1222
H 2.6424 1.9160 0.9086
H -1.7470 -0.8359 -1.2779
C -0.3106 -0.1492 0.1466
H 3.2807 1.4933 -0.6673
O -1.2030 -2.6512 1.3010
C 2.4574 1.3078 0.0208
C 1.1723 1.7275 -0.6072
O 0.4499 -0.6515 0.9641
H -0.8485 1.5409 -1.1045
O -3.0095 -2.6950 0.0146
C -1.6474 -0.7711 -0.1940
C -0.0181 1.1086 -0.5610
H 2.4514 0.2685 0.3254
H 1.2074 2.6486 -1.1786
H -0.4370 -2.0495 1.4066
C -2.0133 -2.1348 0.3806

Structure: C/C=C\C(=O)CC(=O)O

18
C6H9NO2
O 1.0372 -0.8794 -1.0052
N -0.4532 1.4736 -0.6295
H -1.4521 -0.2994 -1.0117
H 2.8652 -1.0228 -0.0421
C -0.9119 0.1752 -0.1873
H -2.8130 1.4593 2.4393
C -1.8327 0.3018 0.9890
C 0.4119 1.7870 -1.4136
H 2.0451 -2.5700 -0.3566
H 2.7662 -1.6559 -1.7002
H -2.2489 -0.6338 1.3446
C 2.2414 -1.5702 -0.7540
C 0.2685 -0.7159 0.1591
C -2.1446 1.4453 1.5914
H -0.0961 -1.6834 0.5243
H 0.8586 -0.2438 0.9535
H -1.7430 2.3845 1.2399
O 1.2013 2.2480 -2.1410

Structure: C=C[C@H](COC)N=C=O